Computed geometry and vibrations (gas phase, Å, at the energy minimum):

**O=C(O)C/C(O)=C\Oc1ccccc1, C10H10O4**

Vibrational wavenumbers, cm⁻¹: 21, 39, 41, 77, 108, 170, 224, 271, 326, 333, 392, 420, 436, 511, 520, 538, 588, 602, 608, 631, 670, 700, 703, 767, 830, 838, 857, 880, 909, 928, 975, 980, 998, 1016, 1044, 1099, 1141, 1170, 1176, 1189, 1217, 1266, 1281, 1299, 1322, 1330, 1354, 1414, 1430, 1457, 1492, 1530, 1640, 1650, 1764, 1800, 3034, 3140, 3185, 3191, 3193, 3204, 3211, 3215, 3700, 3762
Zero-point energy: 117.0 kcal/mol
Entropy at 298.15 K (vibrations below 60 cm^-1 counted as 60): 470.5 J/(mol K)
Rotational constants (GHz): 1.440, 0.305, 0.290

24
O=C(O)C/C(O)=C\Oc1ccccc1
C -1.19 -0.74 -0.55
C -1.26 0.26 -1.51
O 0.44 2.42 2.38
H -0.93 1.26 -1.28
H 4.76 0.73 1.44
O -0.72 -0.54 0.72
H 1.71 0.01 3.07
H -1.52 -2.80 -0.10
H -1.50 1.39 1.01
O 3.97 0.19 1.57
C -1.59 -2.04 -0.86
O 3.10 2.24 1.70
C 1.66 0.32 2.02
C -2.06 -2.33 -2.13
H -2.52 -1.56 -4.08
H 1.60 -0.58 1.42
H -2.37 -3.34 -2.37
H 1.33 2.78 2.28
C 2.95 1.04 1.74
C -1.75 -0.04 -2.78
C -0.63 0.76 1.14
C 0.46 1.18 1.80
C -2.15 -1.33 -3.10
H -1.80 0.74 -3.52

**O=C(O)C/C(O)=C/c1ccccc1, C10H10O3**

Vibrational wavenumbers, cm⁻¹: 32, 35, 61, 100, 134, 232, 277, 305, 328, 389, 411, 483, 517, 555, 582, 627, 631, 650, 686, 706, 761, 770, 837, 842, 861, 912, 933, 937, 979, 989, 1006, 1017, 1053, 1106, 1166, 1172, 1186, 1206, 1228, 1238, 1309, 1326, 1364, 1397, 1413, 1437, 1463, 1486, 1532, 1622, 1650, 1740, 1790, 3029, 3153, 3168, 3177, 3181, 3191, 3205, 3243, 3656, 3754
Zero-point energy: 114.7 kcal/mol
Entropy at 298.15 K (vibrations below 60 cm^-1 counted as 60): 448.2 J/(mol K)
Rotational constants (GHz): 2.476, 0.334, 0.305

23
O=C(O)C/C(O)=C/c1ccccc1
H -0.72 0.34 1.60
C 3.79 -0.95 0.57
H 3.73 -0.65 -1.56
C -1.14 0.61 -0.39
C 1.10 -0.13 0.53
H 1.38 0.07 -1.59
C 3.17 -0.60 -0.63
C -2.55 1.06 -0.11
H 1.18 -0.42 2.66
H -2.80 0.92 0.94
C 1.74 -0.47 1.73
H -2.64 2.12 -0.34
C 1.85 -0.19 -0.66
H -1.57 0.55 -2.24
H -5.26 -0.39 -0.97
O -4.67 0.02 -0.32
C -3.56 0.36 -0.98
C -0.30 0.29 0.60
O -0.76 0.63 -1.70
C 3.07 -0.88 1.75
H 4.82 -1.27 0.58
O -3.41 0.15 -2.16
H 3.53 -1.15 2.69

**O=C(O)C/C(O)=C/c1ccco1, C8H8O4**

Vibrational wavenumbers, cm⁻¹: 36, 50, 73, 107, 135, 236, 295, 332, 343, 386, 514, 563, 587, 608, 626, 675, 687, 740, 742, 789, 818, 828, 881, 899, 910, 933, 958, 984, 1033, 1110, 1155, 1167, 1186, 1230, 1246, 1269, 1311, 1389, 1390, 1429, 1444, 1462, 1535, 1618, 1745, 1793, 3026, 3150, 3213, 3260, 3287, 3293, 3663, 3757
Zero-point energy: 95.6 kcal/mol
Entropy at 298.15 K (vibrations below 60 cm^-1 counted as 60): 433.8 J/(mol K)
Rotational constants (GHz): 3.059, 0.396, 0.364

20
O=C(O)C/C(O)=C/c1ccco1
H -4.38 -0.54 1.49
O -1.73 1.31 1.89
C -1.34 0.51 0.86
C 2.85 -0.78 -1.29
C -3.42 -0.07 1.44
H 4.62 -1.33 -1.13
O 4.12 -0.52 -0.97
C 1.95 0.42 -1.14
O -0.06 -0.96 -1.25
H 1.85 0.84 -2.15
H -2.31 -1.10 -0.24
H 2.42 1.16 -0.51
C -2.35 -0.36 0.54
C 0.59 0.06 -0.62
C -2.99 0.95 2.23
O 2.49 -1.86 -1.69
H 0.53 1.58 0.80
H 0.61 -1.54 -1.64
C -0.01 0.75 0.36
H -3.44 1.50 3.04